Bond strengths of O=C1CCCCC1C(F)(F)F, calculated (isolated molecules, 298.15 K, from a machine-learned potential, ±0.5 kcal/mol)

| bond | radicals formed | bond dissociation enthalpy (kcal/mol) |
| --- | --- | --- |
| C-C | O=C1[CH]CCCC1 + F[C](F)F | 88.7 |
| C-F | O=C1CCCCC1[C](F)F + [F] (fluorine atom) | 126.5 |
| C-H | O=C1[CH]CCCC1C(F)(F)F + [H] (hydrogen atom) | 91.9 |
| C-H | O=C1C[CH]CCC1C(F)(F)F + [H] (hydrogen atom) | 99.1 |
| C-H | O=C1CC[CH]CC1C(F)(F)F + [H] (hydrogen atom) | 99.6 |
| C-H | O=C1CCC[CH]C1C(F)(F)F + [H] (hydrogen atom) | 99.3 |
| C-H | O=C1CCCC[C]1C(F)(F)F + [H] (hydrogen atom) | 93.9 |